Conformers (calculated, isolated molecules, atoms numbered as in the SMILES, hydrogens last, ±0.4 kJ/mol)

**O=C(Nc1cnco1)[C@@H]1CCCc2c(C(F)F)ccnc21**

{"conformer": "1", "shape": "O1-C2-N3-C4 3°; C2-N3-C4-C5 -4°; O1-C2-C9-C10 -6°; C13-C14-C15-F16 -165°; hydrogen bond N3-H···N20 1.93 Å", "relative_energy_kj_per_mol": 0.0}
{"conformer": "2", "shape": "O1-C2-N3-C4 3°; C2-N3-C4-C5 -4°; O1-C2-C9-C10 -8°; C13-C14-C15-F16 179°; hydrogen bond N3-H···N20 1.91 Å", "relative_energy_kj_per_mol": 0.0}
{"conformer": "3", "shape": "O1-C2-N3-C4 3°; C2-N3-C4-C5 -3°; O1-C2-C9-C10 -3°; C13-C14-C15-F16 67°; hydrogen bond N3-H···N20 1.96 Å", "relative_energy_kj_per_mol": 1.6}

**C=CO[C@@H](/C=C/c1ccco1)c1ccncc1**

{"conformer": "1", "shape": "C1-C2-O3-C4 4°; C2-O3-C4-C5 161°; O3-C4-C5-C6 125°; C5-C6-C7-C8 178°; O3-C4-C12-C13 151°", "relative_energy_kj_per_mol": 0.0}
{"conformer": "2", "shape": "C1-C2-O3-C4 4°; C2-O3-C4-C5 165°; O3-C4-C5-C6 0°; C5-C6-C7-C8 -180°; O3-C4-C12-C13 -35°", "relative_energy_kj_per_mol": 0.4}
{"conformer": "3", "shape": "C1-C2-O3-C4 -8°; C2-O3-C4-C5 82°; O3-C4-C5-C6 7°; C5-C6-C7-C8 -180°; O3-C4-C12-C13 -31°", "relative_energy_kj_per_mol": 3.8}
{"conformer": "4", "shape": "C1-C2-O3-C4 -8°; C2-O3-C4-C5 82°; O3-C4-C5-C6 6°; C5-C6-C7-C8 180°; O3-C4-C12-C13 -46°", "relative_energy_kj_per_mol": 3.9}
{"conformer": "5", "shape": "C1-C2-O3-C4 -8°; C2-O3-C4-C5 82°; O3-C4-C5-C6 6°; C5-C6-C7-C8 180°; O3-C4-C12-C13 114°", "relative_energy_kj_per_mol": 4.2}

**C=CO[C@@H](/C=C\c1ccco1)c1ccncc1**

{"conformer": "1", "shape": "C1-C2-O3-C4 0°; C2-O3-C4-C5 76°; O3-C4-C5-C6 -138°; C5-C6-C7-C8 174°; O3-C4-C12-C13 -12°", "relative_energy_kj_per_mol": 0.0}
{"conformer": "2", "shape": "C1-C2-O3-C4 4°; C2-O3-C4-C5 165°; O3-C4-C5-C6 -138°; C5-C6-C7-C8 175°; O3-C4-C12-C13 155°", "relative_energy_kj_per_mol": 0.9}
{"conformer": "3", "shape": "C1-C2-O3-C4 0°; C2-O3-C4-C5 76°; O3-C4-C5-C6 -140°; C5-C6-C7-C8 -23°; O3-C4-C12-C13 -158°", "relative_energy_kj_per_mol": 2.5}
{"conformer": "4", "shape": "C1-C2-O3-C4 -1°; C2-O3-C4-C5 76°; O3-C4-C5-C6 -140°; C5-C6-C7-C8 -21°; O3-C4-C12-C13 21°", "relative_energy_kj_per_mol": 2.5}
{"conformer": "5", "shape": "C1-C2-O3-C4 177°; C2-O3-C4-C5 170°; O3-C4-C5-C6 -137°; C5-C6-C7-C8 175°; O3-C4-C12-C13 157°", "relative_energy_kj_per_mol": 7.0}

**CCCNc1cccc(N(C)C)c1**

{"conformer": "1", "shape": "C1-C2-C3-N4 -180°; C2-C3-N4-C5 -174°; C3-N4-C5-C6 164°; C8-C9-N10-C11 -16°", "relative_energy_kj_per_mol": 0.0}
{"conformer": "2", "shape": "C1-C2-C3-N4 -180°; C2-C3-N4-C5 -173°; C3-N4-C5-C6 -19°; C8-C9-N10-C11 -163°", "relative_energy_kj_per_mol": 0.5}
{"conformer": "3", "shape": "C1-C2-C3-N4 -178°; C2-C3-N4-C5 64°; C3-N4-C5-C6 -157°; C8-C9-N10-C11 -162°", "relative_energy_kj_per_mol": 1.3}
{"conformer": "4", "shape": "C1-C2-C3-N4 64°; C2-C3-N4-C5 176°; C3-N4-C5-C6 20°; C8-C9-N10-C11 -20°", "relative_energy_kj_per_mol": 1.8}
{"conformer": "5", "shape": "C1-C2-C3-N4 67°; C2-C3-N4-C5 -175°; C3-N4-C5-C6 -16°; C8-C9-N10-C11 20°", "relative_energy_kj_per_mol": 2.5}

**C#Cc1ccc(NC(C)=O)c([P@@](CC=C)C[Si](C)(C)C)c1OC**

{"conformer": "1", "shape": "C5-C6-N7-C8 -6°; C6-N7-C8-C9 179°; C6-C11-P12-C13 131°; C11-P12-C13-C14 -50°; P12-C13-C14-C15 -100°", "relative_energy_kj_per_mol": 0.0}
{"conformer": "2", "shape": "C5-C6-N7-C8 -1°; C6-N7-C8-C9 -176°; C6-C11-P12-C13 133°; C11-P12-C13-C14 -66°; P12-C13-C14-C15 6°", "relative_energy_kj_per_mol": 1.7}
{"conformer": "3", "shape": "C5-C6-N7-C8 -2°; C6-N7-C8-C9 178°; C6-C11-P12-C13 122°; C11-P12-C13-C14 -57°; P12-C13-C14-C15 -104°", "relative_energy_kj_per_mol": 7.2}
{"conformer": "4", "shape": "C5-C6-N7-C8 -1°; C6-N7-C8-C9 177°; C6-C11-P12-C13 129°; C11-P12-C13-C14 -48°; P12-C13-C14-C15 -100°", "relative_energy_kj_per_mol": 10.1}
{"conformer": "5", "shape": "C5-C6-N7-C8 13°; C6-N7-C8-C9 178°; C6-C11-P12-C13 99°; C11-P12-C13-C14 59°; P12-C13-C14-C15 108°", "relative_energy_kj_per_mol": 15.2}

**COC(=O)[C@@](O)(C#N)Cc1ccc([N+](=O)[O-])cc1**

{"conformer": "1", "shape": "C1-O2-C3-O4 0°; O2-C3-C5-O6 178°; C3-C5-O6-H22 7°; C3-C5-C9-C10 53°; C5-C9-C10-C11 78°; hydrogen bond O6-H···O4 2.02 Å", "relative_energy_kj_per_mol": 0.0}
{"conformer": "2", "shape": "C1-O2-C3-O4 1°; O2-C3-C5-O6 178°; C3-C5-O6-H22 8°; C3-C5-C9-C10 52°; C5-C9-C10-C11 -101°; hydrogen bond O6-H···O4 2.01 Å", "relative_energy_kj_per_mol": 0.0}
{"conformer": "3", "shape": "C1-O2-C3-O4 -2°; O2-C3-C5-O6 177°; C3-C5-O6-H22 11°; C3-C5-C9-C10 179°; C5-C9-C10-C11 -85°; hydrogen bond O6-H···O4 2.02 Å", "relative_energy_kj_per_mol": 4.7}